Calculated forces (eV/Å, ±0.009) and positions (Å), distorted molecules. Atoms in the order of the SMILES, hydrogens last

CO[C@@H](O)/C=C/C(=O)P(C)C:

Energy above the relaxed shape: 6.321 eV

24
forces, positions
C -1.481 -0.895 -4.857 -0.928 -3.390 -2.162
O 0.354 -3.746 0.912 -0.689 -2.104 -1.581
C 1.148 3.515 -1.551 -0.389 -2.466 -0.163
O 1.223 5.243 -1.757 0.809 -3.223 -0.006
C -2.902 1.905 1.103 -0.274 -0.960 0.203
C -4.170 3.836 -1.916 0.583 -0.390 1.054
C -8.935 -1.466 -14.736 0.587 0.862 1.881
O 6.850 3.117 11.430 1.090 1.234 2.760
P 0.404 -2.147 0.215 -0.609 2.308 0.738
C -6.059 2.754 1.508 0.041 3.613 1.762
C -4.287 -0.317 -1.432 0.546 2.283 -0.790
H 1.051 -0.243 2.900 -1.281 -3.191 -3.339
H -2.598 1.662 1.218 0.049 -4.103 -2.338
H 2.648 0.517 -0.209 -1.952 -3.861 -1.768
H 0.101 -0.396 0.268 -1.264 -2.940 0.256
H -2.186 -4.228 1.555 1.483 -2.348 -0.366
H 1.895 -1.625 0.409 -1.177 -0.285 -0.153
H 6.342 -6.698 4.315 1.113 -0.980 1.511
H -1.031 0.217 -0.520 -0.010 4.593 1.286
H 1.370 -1.109 -2.675 -0.535 3.841 2.821
H 6.250 -0.896 1.524 0.992 3.673 1.893
H 0.634 -0.581 0.439 0.112 3.120 -1.404
H 0.847 1.550 1.633 0.346 1.346 -1.460
H 2.531 0.034 0.225 1.497 2.536 -0.500

N/C=C\CCF:

Energy above the relaxed shape: 0.866 eV

14
forces, positions
N 2.059 1.691 -1.824 -1.866 -0.709 -0.281
C 3.518 1.247 -0.053 -0.797 -1.418 0.089
C 0.747 1.534 -1.312 0.497 -1.027 0.027
C 0.137 -3.645 1.407 0.936 0.372 -0.604
C 1.885 2.870 2.307 0.859 1.406 0.378
F -1.905 -0.286 0.697 -0.416 1.708 0.725
H 0.062 0.681 -0.026 -1.761 0.275 -0.226
H -3.917 -1.449 1.391 -2.695 -0.998 0.021
H -1.135 -2.560 0.871 -0.864 -2.352 0.485
H -0.608 0.211 0.087 1.313 -1.716 0.271
H -0.161 -0.320 -0.661 1.985 0.358 -0.891
H -0.586 0.380 -1.855 0.235 0.590 -1.345
H 0.570 -0.530 -0.136 1.198 2.394 0.017
H -0.666 0.176 -0.895 1.444 1.164 1.315